**Reaction thermochemistry (calculated, gas phase, 298.15 K, machine-learned potential, ±3 kJ/mol)**

reaction: ΔH (kJ/mol)
C=COC(C=C)CC(=O)O + BrBr → C=COC(CC(=O)O)C(Br)CBr: -117